Calculated positions (Å) and forces (eV/Å, ±0.009), distorted molecules. Atoms in the order of the SMILES, hydrogens last

N#CC/C=C\P

Energy above the relaxed shape: 0.747 eV

atom x y z Fx Fy Fz
N1 0.164 -0.845 -3.387 -1.092 2.573 4.488
C2 -0.051 -0.235 -2.362 1.763 -5.290 -8.349
C3 -0.155 0.508 -1.242 -0.580 3.266 4.421
C4 0.797 0.168 -0.123 3.147 -0.171 -1.498
C5 0.532 -0.121 1.140 -1.283 -1.233 0.864
P6 -1.242 -0.255 1.761 0.722 1.578 -0.791
H7 -1.170 0.525 -0.858 -0.272 -0.145 0.026
H8 0.064 1.551 -1.482 -0.074 0.100 -0.255
H9 1.927 0.183 -0.476 -2.335 -0.116 0.804
H10 1.301 -0.508 1.816 -0.063 0.615 -0.340
H11 -0.961 0.483 2.932 -0.215 -0.059 0.078
H12 -1.167 -1.462 2.382 0.282 -1.118 0.552

NC(=O)CCc1ccccc1

Energy above the relaxed shape: 1.916 eV

atom x y z Fx Fy Fz
N1 1.413 0.285 -2.509 -5.888 -4.438 -4.381
C2 0.673 -0.870 -2.099 0.984 1.867 -0.523
O3 -0.302 -1.263 -2.694 0.100 0.067 -0.206
C4 1.183 -1.552 -0.848 0.109 -0.899 -1.739
C5 0.097 -1.690 0.143 -1.341 -4.264 1.058
C6 -0.397 -0.454 0.670 0.923 4.107 3.300
C7 -1.426 0.285 0.104 -0.267 -1.803 -0.467
C8 -1.922 1.465 0.519 2.600 2.946 4.322
C9 -1.221 2.083 1.664 1.205 -2.695 -1.350
C10 -0.063 1.458 2.312 -4.473 -2.255 -5.534
C11 0.305 0.185 1.811 -4.925 2.389 -3.446
H12 1.058 0.795 -3.325 0.262 -0.501 0.838
H13 2.005 0.687 -1.964 4.404 2.896 4.141
H14 1.569 -2.533 -1.142 -0.293 -0.018 -0.121
H15 2.030 -1.058 -0.498 1.303 1.144 0.938
H16 -0.746 -2.334 -0.331 1.231 1.232 0.627
H17 0.432 -2.338 1.034 -0.186 0.844 -1.317
H18 -1.984 -0.191 -0.635 -0.563 -0.860 -1.548
H19 -2.717 2.046 0.108 -0.457 -0.227 -0.480
H20 -1.516 3.032 1.969 -0.561 1.458 0.633
H21 0.363 1.884 3.100 1.855 1.681 3.085
H22 1.051 -0.277 2.232 3.980 -2.672 2.168